## Interaction energies (computed, isolated molecules, molecules kept rigid in the shapes that they have in contact, zero with the same shapes far apart, ±0.1 kcal/mol)

### N/C=C/C=C/Br and CCO, H···O

distance (Å),energy (kcal/mol)
1.61,-2.4
1.81,-5.5
2.01,-6.1
2.21,-5.8
2.41,-5.1
2.71,-4.0
3.01,-3.0
3.51,-2.0
4.01,-1.3
5.01,-0.7
6.01,-0.4
8.01,-0.2

### C=CC[P@@H]CCl and CO, Cl···H

distance (Å),energy (kcal/mol)
2.10,-2.4
2.30,-4.7
2.50,-5.2
2.70,-4.9
2.90,-4.4
3.20,-3.4
3.50,-2.5
4.00,-1.6
4.50,-1.0
5.50,-0.4
6.50,-0.2
8.50,-0.1

### FF and C1=CCC=C1, F···C

distance (Å),energy (kcal/mol)
2.43,-0.5
2.63,-1.5
2.83,-1.7
3.03,-1.6
3.23,-1.4
3.53,-1.0
3.83,-0.7
4.33,-0.4
4.83,-0.2
5.83,0.0
6.83,0.0
8.83,0.0